Electron affinities of radicals (computed, gas phase, 298.15 K, from a machine-learned potential, ±0.5 kcal/mol):

radical	anion	electron affinity (kcal/mol)
[CH2]S(=O)(=O)OC=CCC	[CH2-]S(=O)(=O)OC=CCC	61.3